# Conformers, computed (isolated molecules, atoms numbered as in the SMILES, hydrogens last, ±0.004 eV)

## COC(=O)[C@H]1CN[C@H](NC[C@]23CCC[C@@H]2C[C@@H](O)C3)C1

| conformer | shape | energy above the lowest (eV) |
| --- | --- | --- |
| 1 | C1-O2-C3-O4 1°; O2-C3-C5-C6 79°; N7-C8-N9-C10 79°; C8-N9-C10-C11 -173°; N9-C10-C11-C12 -69° | 0.000 |
| 2 | C1-O2-C3-O4 0°; O2-C3-C5-C6 81°; N7-C8-N9-C10 174°; C8-N9-C10-C11 176°; N9-C10-C11-C12 -69° | 0.014 |
| 3 | C1-O2-C3-O4 0°; O2-C3-C5-C6 -70°; N7-C8-N9-C10 77°; C8-N9-C10-C11 -173°; N9-C10-C11-C12 -73° | 0.041 |
| 4 | C1-O2-C3-O4 -1°; O2-C3-C5-C6 -71°; N7-C8-N9-C10 -178°; C8-N9-C10-C11 -173°; N9-C10-C11-C12 -69° | 0.055 |
| 5 | C1-O2-C3-O4 0°; O2-C3-C5-C6 -71°; N7-C8-N9-C10 62°; C8-N9-C10-C11 -180°; N9-C10-C11-C12 -66° | 0.084 |

## CC(C)c1cccc(OCC=O)c1

| conformer | shape | energy above the lowest (eV) |
| --- | --- | --- |
| 1 | C1-C2-C4-C5 -120°; C7-C8-O9-C10 -180°; C8-O9-C10-C11 70°; O9-C10-C11-O12 -162° | 0.000 |
| 2 | C1-C2-C4-C5 -120°; C7-C8-O9-C10 1°; C8-O9-C10-C11 -72°; O9-C10-C11-O12 165° | 0.014 |
| 3 | C1-C2-C4-C5 -62°; C7-C8-O9-C10 -2°; C8-O9-C10-C11 -178°; O9-C10-C11-O12 -180° | 0.015 |
| 4 | C1-C2-C4-C5 120°; C7-C8-O9-C10 1°; C8-O9-C10-C11 179°; O9-C10-C11-O12 -179° | 0.016 |
| 5 | C1-C2-C4-C5 -54°; C7-C8-O9-C10 -179°; C8-O9-C10-C11 70°; O9-C10-C11-O12 -165° | 0.017 |

## N#CC(=O)COC(F)(F)F

| conformer | shape | energy above the lowest (eV) |
| --- | --- | --- |
| 1 | C2-C3-C5-O6 -20°; C3-C5-O6-C7 -88°; C5-O6-C7-F8 -66° | 0.000 |
| 2 | C2-C3-C5-O6 -178°; C3-C5-O6-C7 -96°; C5-O6-C7-F8 -67° | 0.006 |
| 3 | C2-C3-C5-O6 -180°; C3-C5-O6-C7 180°; C5-O6-C7-F8 -60° | 0.017 |
| 4 | C2-C3-C5-O6 -25°; C3-C5-O6-C7 165°; C5-O6-C7-F8 -61° | 0.020 |

## CN/C=C/c1ccc(CN)cc1C#N

| conformer | shape | energy above the lowest (eV) |
| --- | --- | --- |
| 1 | C1-N2-C3-C4 -10°; C3-C4-C5-C6 18°; C7-C8-C9-N10 -50°; C8-C9-N10-H25 -66° | 0.000 |
| 2 | C1-N2-C3-C4 10°; C3-C4-C5-C6 -16°; C7-C8-C9-N10 -142°; C8-C9-N10-H25 67° | 0.011 |
| 3 | C1-N2-C3-C4 9°; C3-C4-C5-C6 -16°; C7-C8-C9-N10 -85°; C8-C9-N10-H25 -58° | 0.016 |
| 4 | C1-N2-C3-C4 -151°; C3-C4-C5-C6 15°; C7-C8-C9-N10 48°; C8-C9-N10-H25 65° | 0.082 |

## CN/C=C\c1ccc(CN)cc1C#N

| conformer | shape | energy above the lowest (eV) |
| --- | --- | --- |
| 1 | C1-N2-C3-C4 157°; C3-C4-C5-C6 31°; C7-C8-C9-N10 41°; C8-C9-N10-H25 -176° | 0.000 |
| 2 | C1-N2-C3-C4 -156°; C3-C4-C5-C6 -31°; C7-C8-C9-N10 50°; C8-C9-N10-H25 66° | 0.002 |
| 3 | C1-N2-C3-C4 -156°; C3-C4-C5-C6 -32°; C7-C8-C9-N10 -141°; C8-C9-N10-H25 68° | 0.007 |
| 4 | C1-N2-C3-C4 157°; C3-C4-C5-C6 32°; C7-C8-C9-N10 -85°; C8-C9-N10-H25 -58° | 0.019 |
| 5 | C1-N2-C3-C4 -156°; C3-C4-C5-C6 -32°; C7-C8-C9-N10 -94°; C8-C9-N10-H25 -60° | 0.020 |

## C#CCCC(=O)O/N=C/C1CC1

| conformer | shape | energy above the lowest (eV) |
| --- | --- | --- |
| 1 | C2-C3-C4-C5 -178°; C3-C4-C5-O6 1°; C4-C5-O7-N8 1°; C5-O7-N8-C9 -180°; N8-C9-C10-C11 -147° | 0.000 |
| 2 | C2-C3-C4-C5 -178°; C3-C4-C5-O6 3°; C4-C5-O7-N8 -177°; C5-O7-N8-C9 -177°; N8-C9-C10-C11 -59° | 0.038 |
| 3 | C2-C3-C4-C5 -70°; C3-C4-C5-O6 -33°; C4-C5-O7-N8 173°; C5-O7-N8-C9 167°; N8-C9-C10-C11 146° | 0.041 |